Bond strengths of C=CC(CC#N)NC=C[SiH3] (calculated, isolated molecules, 298.15 K, from a machine-learned potential, ±0.02 eV)

| bond | radicals formed | bond dissociation enthalpy (eV) |
| --- | --- | --- |
| C-N | C=C[CH]CC#N + [NH]C=C[SiH3] | 2.600 |
| C-C | C=C[CH]NC=C[SiH3] + [CH2]C#N | 2.636 |
| C-H | C=C[C](CC#N)NC=C[SiH3] + [H] | 3.489 |
| N-H | C=CC(CC#N)[N]C=C[SiH3] + [H] | 3.758 |
| Si-H | C=CC(CC#N)NC=C[SiH2] + [H] | 3.904 |
| C-C | [CH]=C + N#CC[CH]NC=C[SiH3] | 4.000 |
| C-H | C=CC([CH]C#N)NC=C[SiH3] + [H] | 4.071 |
| C-N | C=CC([NH])CC#N + [CH]=C[SiH3] | 4.350 |
| C-Si | [CH]=CNC(C=C)CC#N + [SiH3] | 4.369 |
| C-H | C=CC(CC#N)NC=[C][SiH3] + [H] | 4.544 |
| C-H | C=CC(CC#N)N[C]=C[SiH3] + [H] | 4.637 |
| C-H | C=[C]C(CC#N)NC=C[SiH3] + [H] | 4.743 |
| C-H | [CH]=CC(CC#N)NC=C[SiH3] + [H] | 4.817 |
| C-C | [CH2]C(C=C)NC=C[SiH3] + [C]#N | 5.266 |